Reaction enthalpies from bond strengths (calculated, isolated molecules, 298.15 K, bond dissociation enthalpies in kJ/mol, ±1.8 kJ/mol):

C=C(C)C (isobutene) + F (hydrogen fluoride) → CF (fluoromethane) + C=CC (propene)
Broken: C-C in C=C(C)C (isobutene) 415.3, F-H in F (hydrogen fluoride) 570.3
Formed: C-F in CF (fluoromethane) 461.5, C-H in C=CC (propene) 450.4
ΔH = 985.6 - 911.9 = 73.7 kJ/mol

C=Cc1ccc(CN)s1 + [H][H] (hydrogen) → N (ammonia) + C=Cc1ccc(C)s1
Broken: N-C in C=Cc1ccc(CN)s1 285.3, H-H in [H][H] (hydrogen) 435.4
Formed: N-H in N (ammonia) 448.6, C-H in C=Cc1ccc(C)s1 353.8
ΔH = 720.7 - 802.4 = -81.7 kJ/mol